**Computed conformers (isolated molecules, atoms numbered as in the SMILES, hydrogens last, ±0.1 kcal/mol)**

C#CCCc1ccccc1

| conformer | shape | energy above the lowest (kcal/mol) |
| --- | --- | --- |
| 1 | C2-C3-C4-C5 -180°; C3-C4-C5-C6 -89° | 0.00 |
| 2 | C2-C3-C4-C5 -65°; C3-C4-C5-C6 93° | 0.28 |

Sc1nccc(CCl)n1

| conformer | shape | energy above the lowest (kcal/mol) |
| --- | --- | --- |
| 1 | H10-S1-C2-N3 0°; C5-C6-C7-Cl8 0° | 0.00 |
| 2 | H10-S1-C2-N3 -179°; C5-C6-C7-Cl8 66° | 0.85 |

COC(=O)CC(=N)Oc1ccccc1

| conformer | shape | energy above the lowest (kcal/mol) |
| --- | --- | --- |
| 1 | C1-O2-C3-O4 -1°; O2-C3-C5-C6 -37°; C3-C5-C6-N7 121°; C5-C6-O8-C9 170°; C6-O8-C9-C10 -68° | 0.00 |
| 2 | C1-O2-C3-O4 0°; O2-C3-C5-C6 179°; C3-C5-C6-N7 1°; C5-C6-O8-C9 179°; C6-O8-C9-C10 -71°; hydrogen bond N7-H···O4 2.05 Å | 0.14 |
| 3 | C1-O2-C3-O4 -1°; O2-C3-C5-C6 161°; C3-C5-C6-N7 108°; C5-C6-O8-C9 170°; C6-O8-C9-C10 111° | 0.99 |
| 4 | C1-O2-C3-O4 -1°; O2-C3-C5-C6 168°; C3-C5-C6-N7 105°; C5-C6-O8-C9 169°; C6-O8-C9-C10 107° | 0.99 |
| 5 | C1-O2-C3-O4 -2°; O2-C3-C5-C6 -44°; C3-C5-C6-N7 123°; C5-C6-O8-C9 174°; C6-O8-C9-C10 -64° | 1.31 |

C[Si](C)(C)[C@@H]1Cc2sncc2N[C@@H]1N

| conformer | shape | energy above the lowest (kcal/mol) |
| --- | --- | --- |
| 1 | C1-Si2-C5-C6 -77°; N12-C13-N14-H30 -57° | 0.00 |
| 2 | C1-Si2-C5-C6 -75°; N12-C13-N14-H30 70° | 1.04 |
| 3 | C1-Si2-C5-C6 -72°; N12-C13-N14-H30 -69° | 1.93 |
| 4 | C1-Si2-C5-C6 49°; N12-C13-N14-H30 63° | 2.79 |
| 5 | C1-Si2-C5-C6 -48°; N12-C13-N14-H30 -173° | 4.07 |

NC(=O)N1[C@@H](/C=N/O)C[C@H]2CCCC[C@@H]21

| conformer | shape | energy above the lowest (kcal/mol) |
| --- | --- | --- |
| 1 | H16-N1-C2-O3 -159°; N1-C2-N4-C5 17°; N4-C5-C6-N7 -131°; C6-N7-O8-H20 -179°; C9 on C10 equatorial; N4 on C15 equatorial | 0.00 |
| 2 | H16-N1-C2-O3 -14°; N1-C2-N4-C5 -171°; N4-C5-C6-N7 121°; C6-N7-O8-H20 -179°; C9 on C10 equatorial; N4 on C15 equatorial | 2.17 |
| 3 | H16-N1-C2-O3 -14°; N1-C2-N4-C5 -165°; N4-C5-C6-N7 88°; C6-N7-O8-H20 -180°; C9 on C10 equatorial; N4 on C15 equatorial | 2.52 |
| 4 | H16-N1-C2-O3 139°; N1-C2-N4-C5 -4°; N4-C5-C6-N7 -1°; C6-N7-O8-H20 -179°; C9 on C10 equatorial; N4 on C15 equatorial | 2.62 |
| 5 | H16-N1-C2-O3 -14°; N1-C2-N4-C5 -167°; N4-C5-C6-N7 -147°; C6-N7-O8-H20 -176°; C9 on C10 equatorial; N4 on C15 equatorial | 2.64 |